**Conformers, calculated (gas phase, atoms numbered as in the SMILES, hydrogens last, ±0.4 kJ/mol)**

CC(=O)NCOc1cccc(C)c1

conformer: shape, ΔE (kJ/mol)
1: C1-C2-N4-C5 -180°; C2-N4-C5-O6 122°; N4-C5-O6-C7 -74°; C5-O6-C7-C8 -5°, 0.00
2: C1-C2-N4-C5 179°; C2-N4-C5-O6 -121°; N4-C5-O6-C7 75°; C5-O6-C7-C8 4°, 0.27
3: C1-C2-N4-C5 -16°; C2-N4-C5-O6 -74°; N4-C5-O6-C7 -180°; C5-O6-C7-C8 -1°, 10.17
4: C1-C2-N4-C5 -13°; C2-N4-C5-O6 -71°; N4-C5-O6-C7 -71°; C5-O6-C7-C8 173°, 10.41

CC(=O)NCOc1cccc(CN)c1

1: C1-C2-N4-C5 -175°; C2-N4-C5-O6 115°; N4-C5-O6-C7 -71°; C5-O6-C7-C8 168°; C10-C11-C12-N13 -121°, 0.00
2: C1-C2-N4-C5 -179°; C2-N4-C5-O6 121°; N4-C5-O6-C7 -74°; C5-O6-C7-C8 -5°; C10-C11-C12-N13 -84°, 5.08
3: C1-C2-N4-C5 -178°; C2-N4-C5-O6 121°; N4-C5-O6-C7 -74°; C5-O6-C7-C8 -5°; C10-C11-C12-N13 138°, 5.49
4: C1-C2-N4-C5 180°; C2-N4-C5-O6 -121°; N4-C5-O6-C7 72°; C5-O6-C7-C8 -170°; C10-C11-C12-N13 -114°, 7.59
5: C1-C2-N4-C5 -15°; C2-N4-C5-O6 -72°; N4-C5-O6-C7 174°; C5-O6-C7-C8 -174°; C10-C11-C12-N13 -142°, 13.16

CC(=O)NCOc1cccc(CO)c1

1: C1-C2-N4-C5 171°; C2-N4-C5-O6 -113°; N4-C5-O6-C7 63°; C5-O6-C7-C8 -160°; C10-C11-C12-O13 119°; hydrogen bond O13-H···O3 2.22 Å, 0.00
2: C1-C2-N4-C5 180°; C2-N4-C5-O6 -122°; N4-C5-O6-C7 74°; C5-O6-C7-C8 -177°; C10-C11-C12-O13 -43°, 7.10
3: C1-C2-N4-C5 179°; C2-N4-C5-O6 -121°; N4-C5-O6-C7 72°; C5-O6-C7-C8 8°; C10-C11-C12-O13 48°, 8.28
4: C1-C2-N4-C5 -175°; C2-N4-C5-O6 120°; N4-C5-O6-C7 -74°; C5-O6-C7-C8 -5°; C10-C11-C12-O13 177°, 11.65
5: C1-C2-N4-C5 -16°; C2-N4-C5-O6 -74°; N4-C5-O6-C7 177°; C5-O6-C7-C8 -177°; C10-C11-C12-O13 168°, 20.20